Relaxed molecules: calculated positions (Å); atoms in the order of the SMILES, hydrogens last

25
C9H9F3N2OS
C -1.763 4.098 -0.491
S -0.270 3.874 -1.476
N -0.650 2.531 -2.400
C -0.562 1.194 -2.018
O -1.008 0.324 -2.735
N 0.058 1.005 -0.816
C 0.315 -0.209 -0.170
C -0.107 -1.447 -0.656
C 0.190 -2.597 0.066
C 0.900 -2.530 1.256
C 1.171 -3.769 2.050
F 1.207 -4.862 1.281
F 0.226 -3.983 2.980
F 2.338 -3.699 2.701
C 1.321 -1.295 1.739
C 1.032 -0.144 1.029
H -1.570 4.948 0.163
H -1.963 3.216 0.112
H -2.612 4.323 -1.132
H -1.136 2.655 -3.274
H 0.427 1.838 -0.381
H -0.652 -1.501 -1.583
H -0.135 -3.555 -0.313
H 1.880 -1.234 2.662
H 1.363 0.817 1.402

Bonds of each atom but hydrogen, with their lengths:
C1: S2 1.803, H17 1.090, H18 1.087, H19 1.087
S2: C1 1.803, N3 1.674
N3: S2 1.674, C4 1.393, H20 1.008
C4: N3 1.393, O5 1.212, N6 1.366
O5: C4 1.212
N6: C4 1.366, C7 1.399, H21 1.010
C7: N6 1.399, C8 1.395, C16 1.399
C8: C7 1.395, C9 1.390, H22 1.077
C9: C8 1.390, C10 1.387, H23 1.080
C10: C9 1.387, C11 1.496, C15 1.391
C11: C10 1.496, F12 1.337, F13 1.343, F14 1.338
F12: C11 1.337
F13: C11 1.343
F14: C11 1.338
C15: C10 1.391, C16 1.383, H24 1.081
C16: C7 1.399, C15 1.383, H25 1.083

Double bond: C4=O5
Aromatic bonds: C7:C8, C7:C16, C8:C9, C9:C10, C10:C15, C15:C16

SMILES: CSNC(=O)Nc1ccc(C(F)(F)F)cc1

---

21
C8H8ClNO3
O 3.212 -0.542 0.668
C 2.125 -0.087 0.499
C 1.477 0.977 1.366
C -0.005 0.987 1.344
C -0.923 1.858 0.857
C -2.206 1.271 1.105
C -1.964 0.091 1.722
O -0.625 -0.100 1.880
O 1.275 -0.418 -0.519
N 1.831 -1.360 -1.420
C 0.905 -1.738 -2.211
C -0.516 -1.271 -2.155
Cl -1.499 -2.104 -3.379
H 1.865 0.832 2.373
H 1.842 1.941 1.010
H -0.712 2.798 0.377
H -3.172 1.675 0.862
H -2.597 -0.687 2.106
H 1.212 -2.451 -2.965
H -0.948 -1.469 -1.178
H -0.578 -0.202 -2.342

Bonds of each atom but hydrogen, with their lengths:
O1: C2 1.190
C2: O1 1.190, C3 1.518, O9 1.367
C3: C2 1.518, C4 1.482, H14 1.089, H15 1.091
C4: C3 1.482, C5 1.356, O8 1.361
C5: C4 1.356, C6 1.433, H16 1.076
C6: C5 1.433, C7 1.353, H17 1.075
C7: C6 1.353, O8 1.362, H18 1.074
O8: C4 1.361, C7 1.362
O9: C2 1.367, N10 1.417
N10: O9 1.417, C11 1.275
C11: N10 1.275, C12 1.497, H19 1.082
C12: C11 1.497, Cl13 1.777, H20 1.086, H21 1.087
Cl13: C12 1.777

Double bonds: O1=C2, N10=C11
Aromatic bonds: C4:C5, C4:O8, C5:C6, C6:C7, C7:O8

SMILES: O=C(Cc1ccco1)O/N=C\CCl

---

17
C4H7BO5
C -0.283 -1.367 -2.928
C 0.335 -0.936 -1.635
O 0.898 -1.650 -0.849
O 0.176 0.393 -1.441
C 0.585 0.844 -0.163
C -0.384 0.433 0.922
O -1.395 -0.200 0.666
B -0.111 0.833 2.454
O -1.003 0.421 3.377
O 0.982 1.567 2.764
H -1.361 -1.429 -2.782
H -0.090 -0.638 -3.710
H 0.100 -2.343 -3.204
H 1.578 0.475 0.092
H 0.622 1.932 -0.212
H -1.703 -0.084 2.947
H 1.052 1.752 3.703

Bonds of each atom but hydrogen, with their lengths:
C1: C2 1.497, H11 1.090, H12 1.086, H13 1.084
C2: C1 1.497, O3 1.202, O4 1.352
O3: C2 1.202
O4: C2 1.352, C5 1.416
C5: O4 1.416, C6 1.512, H14 1.090, H15 1.090
C6: C5 1.512, O7 1.220, B8 1.607
O7: C6 1.220
B8: C6 1.607, O9 1.348, O10 1.353
O9: B8 1.348, H16 0.964
O10: B8 1.353, H17 0.960

Double bonds: C2=O3, C6=O7

SMILES: CC(=O)OCC(=O)B(O)O

---

18
C6H10OS
C -0.705 -0.269 -2.731
C -1.115 -0.973 -1.673
O -0.974 -0.660 -0.363
C -0.309 0.564 -0.098
C -0.163 0.736 1.382
C -0.657 1.813 2.003
S 0.625 -0.527 2.317
C 1.808 -1.195 1.133
H -0.199 0.680 -2.658
H -0.896 -0.668 -3.713
H -1.627 -1.918 -1.778
H -0.881 1.400 -0.508
H 0.672 0.553 -0.582
H -0.498 1.978 3.059
H -1.245 2.537 1.456
H 2.331 -1.991 1.658
H 1.299 -1.617 0.271
H 2.531 -0.444 0.825

Bonds of each atom but hydrogen, with their lengths:
C1: C2 1.335, H9 1.078, H10 1.077
C2: C1 1.335, O3 1.354, H11 1.080
O3: C2 1.354, C4 1.418
C4: O3 1.418, C5 1.497, H12 1.093, H13 1.094
C5: C4 1.497, C6 1.338, S7 1.758
C6: C5 1.338, H14 1.081, H15 1.081
S7: C5 1.758, C8 1.802
C8: S7 1.802, H16 1.088, H17 1.086, H18 1.087

Double bonds: C1=C2, C5=C6

SMILES: C=COCC(=C)SC

---

19
C6H10F2Si
F 2.243 1.122 -2.261
C 1.054 0.674 -1.769
F 0.135 0.851 -2.759
C 1.154 -0.764 -1.414
C 1.672 -1.129 -0.052
C 0.223 -1.336 -0.365
C -0.845 -0.505 0.244
C -0.730 0.242 1.350
Si -2.132 1.261 2.009
H 0.773 1.312 -0.933
H 1.409 -1.398 -2.250
H 2.312 -1.994 0.029
H 1.930 -0.311 0.604
H -0.079 -2.354 -0.575
H -1.795 -0.529 -0.283
H 0.224 0.239 1.870
H -1.776 2.694 2.016
H -3.309 1.052 1.143
H -2.460 0.869 3.394

Bonds of each atom but hydrogen, with their lengths:
F1: C2 1.363
C2: F1 1.363, F3 1.362, C4 1.485, H10 1.089
F3: C2 1.362
C4: C2 1.485, C5 1.502, C6 1.515, H11 1.080
C5: C4 1.502, C6 1.497, H12 1.079, H13 1.080
C6: C4 1.515, C5 1.497, C7 1.484, H14 1.082
C7: C6 1.484, C8 1.340, H15 1.087
C8: C7 1.340, Si9 1.854, H16 1.087
Si9: C8 1.854, H17 1.477, H18 1.476, H19 1.476

Double bond: C7=C8

SMILES: FC(F)[C@H]1C[C@H]1/C=C/[SiH3]

---

23
C6H13N2PS
C -0.072 -2.962 2.070
C 0.568 -2.205 1.176
C 1.928 -2.555 0.647
N 0.107 -1.006 0.598
C -1.042 -0.306 0.752
S -2.330 -0.690 1.722
N -1.098 0.848 -0.007
P 0.089 1.468 -1.075
C -0.945 1.816 -2.539
C 0.274 3.164 -0.423
H 0.427 -3.856 2.415
H -1.047 -2.718 2.449
H 2.646 -1.763 0.869
H 2.280 -3.477 1.098
H 1.902 -2.686 -0.436
H 0.758 -0.590 -0.056
H -1.972 1.333 0.146
H -1.278 0.879 -2.980
H -0.350 2.355 -3.278
H -1.816 2.421 -2.280
H 0.912 3.740 -1.095
H 0.750 3.125 0.555
H -0.690 3.669 -0.332

Bonds of each atom but hydrogen, with their lengths:
C1: C2 1.335, H11 1.080, H12 1.074
C2: C1 1.335, C3 1.501, N4 1.409
C3: C2 1.501, H13 1.092, H14 1.085, H15 1.091
N4: C2 1.409, C5 1.354, H16 1.012
C5: N4 1.354, S6 1.657, N7 1.382
S6: C5 1.657
N7: C5 1.382, P8 1.713, H17 1.011
P8: N7 1.713, C9 1.826, C10 1.826
C9: P8 1.826, H18 1.088, H19 1.091, H20 1.092
C10: P8 1.826, H21 1.091, H22 1.088, H23 1.092

Double bonds: C1=C2, C5=S6

SMILES: C=C(C)NC(=S)NP(C)C

---

22
C7H13FO
C 0.797 1.588 -0.768
C -0.677 1.225 -0.658
C -1.448 1.713 -1.876
C -0.867 -0.287 -0.500
C -0.197 -0.853 0.706
O -0.691 -0.323 1.857
C 0.784 -1.766 0.675
C 1.400 -2.351 1.898
F 1.659 -1.352 2.860
H 0.924 2.663 -0.892
H 1.246 1.096 -1.633
H 1.354 1.280 0.117
H -1.088 1.704 0.234
H -2.507 1.466 -1.800
H -1.059 1.247 -2.784
H -1.359 2.793 -1.991
H -1.936 -0.504 -0.427
H -0.487 -0.798 -1.387
H -0.091 -0.540 2.580
H 1.141 -2.102 -0.286
H 2.352 -2.829 1.676
H 0.748 -3.069 2.396

Bonds of each atom but hydrogen, with their lengths:
C1: C2 1.522, H10 1.090, H11 1.092, H12 1.090
C2: C1 1.522, C3 1.522, C4 1.532, H13 1.093
C3: C2 1.522, H14 1.090, H15 1.092, H16 1.090
C4: C2 1.532, C5 1.491, H17 1.093, H18 1.092
C5: C4 1.491, O6 1.360, C7 1.340
O6: C5 1.360, H19 0.964
C7: C5 1.340, C8 1.489, H20 1.079
C8: C7 1.489, F9 1.411, H21 1.088, H22 1.090
F9: C8 1.411

Double bond: C5=C7

SMILES: CC(C)C/C(O)=C/CF

---

21
C9H12
C -0.654 2.490 -2.592
C -0.233 2.275 -1.482
C 0.287 1.982 -0.145
C 1.162 0.757 -0.128
C 0.860 -0.419 0.430
C 1.862 -1.538 0.458
C -0.446 -0.727 1.080
C -1.761 -0.377 0.441
C -1.315 -1.809 0.490
H -1.025 2.686 -3.567
H 0.870 2.841 0.194
H -0.543 1.868 0.548
H 2.128 0.869 -0.609
H 2.072 -1.831 1.488
H 1.473 -2.421 -0.050
H 2.799 -1.247 -0.014
H -0.426 -0.709 2.164
H -1.733 0.113 -0.521
H -2.573 -0.072 1.087
H -1.817 -2.484 1.165
H -0.986 -2.251 -0.439

Bonds of each atom but hydrogen, with their lengths:
C1: C2 1.206, H10 1.061
C2: C1 1.206, C3 1.464
C3: C2 1.464, C4 1.506, H11 1.092, H12 1.087
C4: C3 1.506, C5 1.336, H13 1.085
C5: C4 1.336, C6 1.502, C7 1.491
C6: C5 1.502, H14 1.091, H15 1.090, H16 1.089
C7: C5 1.491, C8 1.503, C9 1.508, H17 1.084
C8: C7 1.503, C9 1.501, H18 1.080, H19 1.082
C9: C7 1.508, C8 1.501, H20 1.079, H21 1.080

Double bond: C4=C5
Triple bond: C1#C2

SMILES: C#CC/C=C(/C)C1CC1